Computed positions (Å), a relaxed molecule. Atoms in the order of the SMILES, hydrogens last

22
C4H11O5PS
C 1.673 -1.307 1.427
O 2.145 -0.157 0.697
P 1.104 0.846 0.094
C 2.167 2.066 -0.639
O 0.052 1.346 0.982
O 0.493 0.025 -1.142
C -0.869 0.111 -1.478
S -1.889 -1.162 -0.693
C -2.509 -0.431 0.786
O -2.989 -1.350 -1.595
O -1.038 -2.259 -0.335
H 1.082 -0.981 2.280
H 1.076 -1.941 0.778
H 2.558 -1.831 1.767
H 2.875 1.593 -1.314
H 2.703 2.587 0.151
H 1.556 2.781 -1.185
H -1.305 1.078 -1.230
H -0.971 -0.100 -2.539
H -3.058 -1.227 1.285
H -3.177 0.382 0.519
H -1.679 -0.071 1.386

Bonds of each atom but hydrogen, with their lengths:
C1: O2 1.442, H12 1.088, H13 1.086, H14 1.083
O2: C1 1.442, P3 1.566
P3: O2 1.566, C4 1.776, O5 1.465, O6 1.605
C4: P3 1.776, H15 1.087, H16 1.088, H17 1.088
O5: P3 1.465
O6: P3 1.605, C7 1.405
C7: O6 1.405, S8 1.810, H18 1.089, H19 1.087
S8: C7 1.810, C9 1.762, O10 1.435, O11 1.434
C9: S8 1.762, H20 1.088, H21 1.086, H22 1.086
O10: S8 1.435
O11: S8 1.434

Double bonds: P3=O5, S8=O10, S8=O11

SMILES: CO[P@](C)(=O)OCS(C)(=O)=O